Computed positions (Å), a relaxed molecule. Atoms in no particular order

{"atoms": ["H", "N", "H", "H", "C", "O", "H", "H", "C", "C", "C", "C", "H", "O", "C", "C", "H"],
 "positions": [[0.328, 2.324, -1.193], [-0.598, -1.753, 2.044], [-0.882, 0.817, 2.642], [1.378, 0.759, -2.794], [-0.344, -0.616, 1.149], [-0.416, -2.877, 1.602], [1.341, -0.981, -2.498], [-0.441, 2.742, 1.109], [0.767, -0.06, -2.422], [0.136, 1.489, -0.533], [-0.545, 0.668, 1.629], [0.089, -0.874, -0.142], [-0.099, -0.153, -3.077], [-0.98, -1.505, 3.179], [-0.297, 1.727, 0.767], [0.332, 0.19, -1.006], [0.231, -1.897, -0.457]]}

Bonds of each atom but hydrogen, with their lengths:
N2: C5 1.469, O6 1.221, O14 1.223
C5: N2 1.469, C11 1.385, C12 1.386
O6: N2 1.221
C9: H4 1.087, H7 1.088, H13 1.090, C16 1.502
C10: H1 1.082, C15 1.391, C16 1.396
C11: H3 1.078, C5 1.385, C15 1.388
C12: C5 1.386, C16 1.392, H17 1.080
O14: N2 1.223
C15: H8 1.081, C10 1.391, C11 1.388
C16: C9 1.502, C10 1.396, C12 1.392

Double bond: N2=O14
Aromatic bonds: C5:C11, C5:C12, C10:C15, C10:C16, C11:C15, C12:C16

SMILES: Cc1cccc([N+](=O)[O-])c1

Atoms in the order of the SMILES: C9, C16, C10, C15, C11, C5, N2, O14, O6, C12